Computed bond dissociation enthalpies (isolated molecules, 298.15 K, some bonds left out, ±2 kJ/mol)

**C=CCC(NC(=C)C)C(=O)O**

| bond | radicals formed | bond dissociation enthalpy (kJ/mol) |
| --- | --- | --- |
| C-H | [CH]=C(C)NC(CC=C)C(=O)O + [H] | 472.4 |
| C-H | [CH]=CCC(NC(=C)C)C(=O)O + [H] | 465.7 |
| C-O | C=CCC([C]=O)NC(=C)C + [OH] | 454.4 |
| C-H | C=[C]CC(NC(=C)C)C(=O)O + [H] | 454.1 |
| C-C | [CH]=C + [CH2]C(NC(=C)C)C(=O)O | 423.9 |
| C-C | C=[C]NC(CC=C)C(=O)O + [CH3] | 418.2 |
| C-N | C=CCC([NH])C(=O)O + C=[C]C | 415.8 |
| C-H | [CH2]C(=C)NC(CC=C)C(=O)O + [H] | 382.0 |
| N-H | C=CCC([N]C(=C)C)C(=O)O + [H] | 366.5 |
| C-H | C=C[CH]C(NC(=C)C)C(=O)O + [H] | 364.3 |
| C-C | C=CC[CH]NC(=C)C + O=[C]O | 349.7 |
| C-H | C=CC[C](NC(=C)C)C(=O)O + [H] | 344.4 |
| C-N | C=CC[CH]C(=O)O + C=C(C)[NH] | 282.0 |
| C-C | [CH2]C=C + C=C(C)N[CH]C(=O)O | 227.4 |

**NNC1OCC1C(=O)O**

| bond | radicals formed | bond dissociation enthalpy (kJ/mol) |
| --- | --- | --- |
| C-O | NNC1OCC1[C]=O + [OH] | 459.1 |
| O-H | NNC1OCC1C([O])=O + [H] | 457.8 |
| C-H | NNC1OC[C]1C(=O)O + [H] | 404.3 |
| C-H | NN[C]1OCC1C(=O)O + [H] | 401.2 |
| C-H | NNC1O[CH]C1C(=O)O + [H] | 400.9 |
| C-C | NNC1[CH]CO1 + O=[C]O | 392.0 |
| N-H | [NH]NC1OCC1C(=O)O + [H] | 353.7 |
| N-H | N[N]C1OCC1C(=O)O + [H] | 338.8 |
| C-N | [NH]N + O=C(O)C1[CH]OC1 | 305.8 |
| N-N | [NH2] + [NH]C1OCC1C(=O)O | 283.2 |

**CC(=O)Oc1cc(S)n[nH]1**

| bond | radicals formed | bond dissociation enthalpy (kJ/mol) |
| --- | --- | --- |
| C-H | CC(=O)Oc1[c]c(S)n[nH]1 + [H] | 510.9 |
| C-O | CC([O])=O + Sc1c[c][nH]n1 | 441.5 |
| C-H | [CH2]C(=O)Oc1cc(S)n[nH]1 + [H] | 410.6 |
| C-C | [CH3] + O=[C]Oc1cc(S)n[nH]1 | 404.6 |
| N-H | CC(=O)OC1=CC(S)=N[N]1 + [H] | 396.5 |
| C-S | CC(=O)Oc1c[c]n[nH]1 + [SH] | 385.2 |
| S-H | CC(=O)Oc1cc([S])n[nH]1 + [H] | 339.1 |
| C-O | C[C]=O + [O]c1cc(S)n[nH]1 | 275.9 |